## Computed conformers of C[C@H](c1cnsn1)c1cccnc1Cc1ccccc1 (gas phase, atoms numbered as in the SMILES, hydrogens last, ±0.1 kcal/mol)

{"conformer": "1", "shape": "C1-C2-C3-C4 -126°; C1-C2-C8-C9 40°; N12-C13-C14-C15 103°; C13-C14-C15-C16 -60°", "delta_e_kcal_per_mol": 0.00}
{"conformer": "2", "shape": "C1-C2-C3-C4 143°; C1-C2-C8-C9 72°; N12-C13-C14-C15 -111°; C13-C14-C15-C16 -131°", "delta_e_kcal_per_mol": 0.67}
{"conformer": "3", "shape": "C1-C2-C3-C4 -88°; C1-C2-C8-C9 15°; N12-C13-C14-C15 -103°; C13-C14-C15-C16 54°", "delta_e_kcal_per_mol": 0.85}
{"conformer": "4", "shape": "C1-C2-C3-C4 94°; C1-C2-C8-C9 14°; N12-C13-C14-C15 -110°; C13-C14-C15-C16 38°", "delta_e_kcal_per_mol": 1.60}